Computed bond lengths and angles of C1Cc2nonc2CCN1 (gas phase, atoms numbered as in the SMILES, hydrogens last)

bond: length (Å)
- C1-C2: 1.534
- C2-C3: 1.488
- C3:N4: 1.302
- N4:O5: 1.371
- O5:N6: 1.371
- N6:C7: 1.302
- C7-C8: 1.488
- C8-C9: 1.534
- C9-N10: 1.452
- N10-C1: 1.452
- C7:C3: 1.427
- C1-H11: 1.092
- C1-H12: 1.090
- C2-H13: 1.093
- C2-H14: 1.090
- C8-H15: 1.090
- C8-H16: 1.093
- C9-H17: 1.090
- C9-H18: 1.092
- N10-H19: 1.011

angle: value (degrees)
- C2-C1-N10: 117.0
- C1-C2-C3: 112.5
- C2-C3-N4: 123.4
- C2-C3-C7: 128.0
- N4-C3-C7: 108.6
- C3-N4-O5: 106.0
- N4-O5-N6: 110.8
- O5-N6-C7: 106.0
- N6-C7-C8: 123.4
- N6-C7-C3: 108.6
- C8-C7-C3: 128.0
- C7-C8-C9: 112.5
- C8-C9-N10: 117.0
- C9-N10-C1: 118.2